Relaxed molecules: calculated positions (Å); atoms in the order of the SMILES, hydrogens last

Nc1ccc([C@H](NC(F)F)C(=O)O)cc1:

atom x y z
N1 -0.625 3.844 -1.845
C2 -0.504 2.605 -1.221
C3 0.397 1.652 -1.706
C4 0.564 0.442 -1.050
C5 -0.164 0.154 0.104
C6 0.021 -1.171 0.805
N7 1.430 -1.372 1.102
C8 1.741 -2.503 1.874
F9 1.107 -2.501 3.099
F10 3.061 -2.487 2.145
C11 -0.486 -2.282 -0.100
O12 0.190 -3.055 -0.724
O13 -1.831 -2.285 -0.130
C14 -1.062 1.101 0.585
C15 -1.232 2.315 -0.066
H16 -0.375 3.850 -2.819
H17 -1.502 4.311 -1.683
H18 0.973 1.866 -2.597
H19 1.267 -0.287 -1.431
H20 -0.610 -1.181 1.700
H21 1.824 -0.543 1.529
H22 1.472 -3.429 1.374
H23 -2.090 -2.977 -0.752
H24 -1.636 0.889 1.478
H25 -1.926 3.046 0.327

Bonds of each atom but hydrogen, with their lengths:
N1: C2 1.393, H16 1.006, H17 1.007
C2: N1 1.393, C3 1.398, C15 1.396
C3: C2 1.398, C4 1.386, H18 1.082
C4: C3 1.386, C5 1.395, H19 1.082
C5: C4 1.395, C6 1.510, C14 1.391
C6: C5 1.510, N7 1.454, C11 1.520, H20 1.095
N7: C6 1.454, C8 1.404, H21 1.012
C8: N7 1.404, F9 1.379, F10 1.348, H22 1.086
F9: C8 1.379
F10: C8 1.348
C11: C6 1.520, O12 1.202, O13 1.345
O12: C11 1.202
O13: C11 1.345, H23 0.966
C14: C5 1.391, C15 1.388, H24 1.083
C15: C2 1.396, C14 1.388, H25 1.082

Double bond: C11=O12
Aromatic bonds: C2:C3, C2:C15, C3:C4, C4:C5, C5:C14, C14:C15

Angles: N1–C2–C3 120°, N1–C2–C15 121°, C3–C2–C15 119°, C2–C3–C4 121°, C3–C4–C5 121°, C4–C5–C6 120°, C4–C5–C14 119°, C6–C5–C14 121°, C5–C6–N7 110°, C5–C6–C11 109°, N7–C6–C11 110°, C6–N7–C8 116°, N7–C8–F9 113°, N7–C8–F10 109°, F9–C8–F10 106°, C6–C11–O12 126°, C6–C11–O13 110°, O12–C11–O13 123°, C5–C14–C15 121°, C2–C15–C14 120°

O=S(=O)(O)Oc1cccc(CC2CC2)c1:

atom x y z
O1 -0.760 2.354 -1.873
S2 0.530 2.821 -2.228
O3 0.796 3.498 -3.429
O4 1.051 3.729 -1.048
O5 1.559 1.625 -2.196
C6 1.573 0.806 -1.052
C7 2.602 0.987 -0.143
C8 2.655 0.142 0.960
C9 1.688 -0.842 1.136
C10 0.655 -1.009 0.214
C11 -0.426 -2.029 0.442
C12 -1.557 -1.465 1.269
C13 -2.944 -2.012 1.097
C14 -2.608 -0.630 0.600
C15 0.608 -0.172 -0.899
H16 0.526 3.537 -0.262
H17 3.339 1.757 -0.312
H18 3.452 0.253 1.681
H19 1.738 -1.494 1.998
H20 -0.824 -2.363 -0.519
H21 -0.007 -2.907 0.938
H22 -1.279 -1.164 2.271
H23 -3.080 -2.788 0.357
H24 -3.574 -2.100 1.969
H25 -2.527 -0.483 -0.467
H26 -3.010 0.213 1.140
H27 -0.174 -0.268 -1.639

Bonds of each atom but hydrogen, with their lengths:
O1: S2 1.417
S2: O1 1.417, O3 1.404, O4 1.577, O5 1.578
O3: S2 1.404
O4: S2 1.577, H16 0.965
O5: S2 1.578, C6 1.407
C6: O5 1.407, C7 1.385, C15 1.382
C7: C6 1.385, C8 1.390, H17 1.079
C8: C7 1.390, C9 1.391, H18 1.080
C9: C8 1.391, C10 1.395, H19 1.082
C10: C9 1.395, C11 1.504, C15 1.393
C11: C10 1.504, C12 1.510, H20 1.092, H21 1.092
C12: C11 1.510, C13 1.501, C14 1.500, H22 1.083
C13: C12 1.501, C14 1.507, H23 1.081, H24 1.079
C14: C12 1.500, C13 1.507, H25 1.080, H26 1.079
C15: C6 1.382, C10 1.393, H27 1.081

Double bonds: O1=S2, S2=O3
Aromatic bonds: C6:C7, C6:C15, C7:C8, C8:C9, C9:C10, C10:C15

Angles: O1–S2–O3 123°, O1–S2–O4 108°, O1–S2–O5 110°, O3–S2–O4 107°, O3–S2–O5 105°, O4–S2–O5 102°, S2–O5–C6 118°, O5–C6–C7 118°, O5–C6–C15 120°, C7–C6–C15 123°, C6–C7–C8 118°, C7–C8–C9 120°, C8–C9–C10 121°, C9–C10–C11 121°, C9–C10–C15 119°, C11–C10–C15 120°, C10–C11–C12 112°, C11–C12–C13 120°, C11–C12–C14 119°, C13–C12–C14 60°, C12–C13–C14 60°, C12–C14–C13 60°, C6–C15–C10 119°

CO[C@](O)(CC(C)(C)C)S(C)(=O)=O:

atom x y z
C1 0.362 -0.872 -2.595
O2 0.577 -0.545 -1.223
C3 -0.499 -0.721 -0.352
O4 -1.733 -0.445 -0.908
C5 -0.269 0.075 0.919
C6 -0.027 1.593 0.808
C7 -1.043 2.283 -0.100
C8 -0.178 2.148 2.227
C9 1.388 1.908 0.323
S10 -0.587 -2.535 0.083
C11 1.088 -3.094 0.063
O12 -1.104 -2.717 1.408
O13 -1.276 -3.134 -1.039
H14 1.308 -0.674 -3.088
H15 -0.412 -0.238 -3.024
H16 0.088 -1.919 -2.726
H17 -2.031 -1.239 -1.379
H18 0.585 -0.366 1.442
H19 -1.144 -0.110 1.542
H20 -0.930 1.969 -1.136
H21 -0.896 3.363 -0.052
H22 -2.064 2.060 0.207
H23 -1.189 1.990 2.603
H24 0.027 3.219 2.238
H25 0.520 1.663 2.912
H26 1.549 1.574 -0.698
H27 2.133 1.425 0.961
H28 1.559 2.985 0.368
H29 1.500 -2.992 -0.934
H30 1.038 -4.137 0.364
H31 1.661 -2.518 0.786

Bonds of each atom but hydrogen, with their lengths:
C1: O2 1.427, H14 1.085, H15 1.089, H16 1.090
O2: C1 1.427, C3 1.395
C3: O2 1.395, O4 1.381, C5 1.517, S10 1.868
O4: C3 1.381, H17 0.970
C5: C3 1.517, C6 1.541, H18 1.094, H19 1.090
C6: C5 1.541, C7 1.527, C8 1.531, C9 1.529
C7: C6 1.527, H20 1.088, H21 1.091, H22 1.089
C8: C6 1.531, H23 1.090, H24 1.090, H25 1.092
C9: C6 1.529, H26 1.086, H27 1.093, H28 1.091
S10: C3 1.868, C11 1.766, O12 1.434, O13 1.447
C11: S10 1.766, H29 1.084, H30 1.087, H31 1.088
O12: S10 1.434
O13: S10 1.447

Double bonds: S10=O12, S10=O13

Angles: C1–O2–C3 117°, O2–C3–O4 114°, O2–C3–C5 110°, O2–C3–S10 108°, O4–C3–C5 112°, O4–C3–S10 104°, C5–C3–S10 109°, C3–C5–C6 119°, C5–C6–C7 113°, C5–C6–C8 106°, C5–C6–C9 112°, C7–C6–C8 109°, C7–C6–C9 110°, C8–C6–C9 108°, C3–S10–C11 105°, C3–S10–O12 111°, C3–S10–O13 104°, C11–S10–O12 108°, C11–S10–O13 108°, O12–S10–O13 120°

COC(Cc1ccc(C#N)cc1)(OC)S(C)(=O)=O:

atom x y z
C1 2.090 -0.939 -2.205
O2 1.145 -0.947 -1.126
C3 1.485 -0.214 -0.008
C4 0.602 -0.668 1.158
C5 -0.881 -0.623 0.911
C6 -1.661 0.369 1.505
C7 -3.030 0.429 1.277
C8 -3.632 -0.518 0.448
C9 -5.046 -0.463 0.207
N10 -6.187 -0.419 0.012
C11 -2.864 -1.523 -0.143
C12 -1.499 -1.572 0.093
O13 2.833 -0.397 0.246
C14 3.414 0.312 1.340
S15 1.195 1.614 -0.377
C16 -0.183 1.639 -1.486
O17 2.339 2.101 -1.098
O18 0.803 2.257 0.850
H19 2.375 0.075 -2.478
H20 2.978 -1.502 -1.935
H21 1.577 -1.422 -3.030
H22 0.840 -0.056 2.024
H23 0.921 -1.692 1.357
H24 -1.189 1.115 2.128
H25 -3.631 1.200 1.736
H26 -3.339 -2.257 -0.777
H27 -0.901 -2.345 -0.367
H28 2.978 0.005 2.288
H29 3.315 1.388 1.215
H30 4.465 0.043 1.324
H31 0.090 1.142 -2.411
H32 -0.367 2.698 -1.656
H33 -1.043 1.169 -1.021

Bonds of each atom but hydrogen, with their lengths:
C1: O2 1.434, H19 1.088, H20 1.086, H21 1.085
O2: C1 1.434, C3 1.379
C3: O2 1.379, C4 1.531, O13 1.384, S15 1.887
C4: C3 1.531, C5 1.504, H22 1.087, H23 1.091
C5: C4 1.504, C6 1.395, C12 1.397
C6: C5 1.395, C7 1.389, H24 1.080
C7: C6 1.389, C8 1.395, H25 1.080
C8: C7 1.395, C9 1.435, C11 1.396
C9: C8 1.435, N10 1.158
N10: C9 1.158
C11: C8 1.396, C12 1.386, H26 1.080
C12: C5 1.397, C11 1.386, H27 1.080
O13: C3 1.384, C14 1.427
C14: O13 1.427, H28 1.088, H29 1.088, H30 1.085
S15: C3 1.887, C16 1.769, O17 1.437, O18 1.440
C16: S15 1.769, H31 1.085, H32 1.088, H33 1.085
O17: S15 1.437
O18: S15 1.440

Double bonds: S15=O17, S15=O18
Triple bond: C9#N10
Aromatic bonds: C5:C6, C5:C12, C6:C7, C7:C8, C8:C11, C11:C12

Angles: C1–O2–C3 116°, O2–C3–C4 109°, O2–C3–O13 109°, O2–C3–S15 109°, C4–C3–O13 112°, C4–C3–S15 110°, O13–C3–S15 108°, C3–C4–C5 116°, C4–C5–C6 120°, C4–C5–C12 121°, C6–C5–C12 119°, C5–C6–C7 121°, C6–C7–C8 120°, C7–C8–C9 120°, C7–C8–C11 120°, C9–C8–C11 120°, C8–C9–N10 180°, C8–C11–C12 120°, C5–C12–C11 121°, C3–O13–C14 118°, C3–S15–C16 105°, C3–S15–O17 108°, C3–S15–O18 108°, C16–S15–O17 108°, C16–S15–O18 108°, O17–S15–O18 120°

CC(C)BCCC#N:

atom x y z
C1 -2.324 1.261 -0.101
C2 -1.290 0.231 0.338
C3 -1.514 -1.101 -0.415
B4 0.188 0.576 -0.016
C5 1.386 0.127 0.888
C6 2.726 -0.073 0.171
C7 2.635 -1.166 -0.798
N8 2.510 -2.034 -1.552
H9 -2.235 1.461 -1.169
H10 -3.338 0.907 0.090
H11 -2.200 2.210 0.424
H12 -1.403 0.023 1.407
H13 -1.400 -0.966 -1.492
H14 -0.817 -1.880 -0.102
H15 -2.526 -1.460 -0.231
H16 0.421 1.167 -1.034
H17 1.502 0.946 1.612
H18 1.138 -0.753 1.485
H19 3.532 -0.303 0.868
H20 3.007 0.830 -0.371

Bonds of each atom but hydrogen, with their lengths:
C1: C2 1.524, H9 1.090, H10 1.091, H11 1.092
C2: C1 1.524, C3 1.546, B4 1.558, H12 1.095
C3: C2 1.546, H13 1.091, H14 1.091, H15 1.089
B4: C2 1.558, C5 1.567, H16 1.200
C5: B4 1.567, C6 1.533, H17 1.099, H18 1.092
C6: C5 1.533, C7 1.464, H19 1.090, H20 1.090
C7: C6 1.464, N8 1.157
N8: C7 1.157

Triple bond: C7#N8

Angles: C1–C2–C3 110°, C1–C2–B4 115°, C3–C2–B4 103°, C2–B4–C5 122°, B4–C5–C6 116°, C5–C6–C7 111°, C6–C7–N8 177°

COP(=O)(C[C@H](O)C[N+](=O)[O-])OC:

atom x y z
C1 2.542 1.814 -1.331
O2 1.988 1.285 -0.115
P3 0.533 0.675 -0.136
O4 -0.402 1.391 -1.019
C5 0.650 -1.066 -0.527
C6 -0.702 -1.652 -0.957
O7 -1.144 -1.090 -2.172
C8 -1.823 -1.466 0.063
N9 -1.507 -2.014 1.415
O10 -0.731 -2.957 1.477
O11 -2.066 -1.502 2.370
O12 0.152 0.631 1.387
C13 -0.292 1.827 2.050
H14 2.869 1.001 -1.976
H15 1.803 2.424 -1.844
H16 3.396 2.416 -1.043
H17 1.062 -1.603 0.326
H18 1.338 -1.178 -1.366
H19 -0.564 -2.715 -1.136
H20 -1.114 -0.126 -2.064
H21 -2.707 -2.004 -0.273
H22 -2.078 -0.421 0.209
H23 0.555 2.489 2.217
H24 -0.713 1.508 2.996
H25 -1.047 2.327 1.448

Bonds of each atom but hydrogen, with their lengths:
C1: O2 1.437, H14 1.088, H15 1.087, H16 1.084
O2: C1 1.437, P3 1.578
P3: O2 1.578, O4 1.472, C5 1.788, O12 1.571
O4: P3 1.472
C5: P3 1.788, C6 1.535, H17 1.089, H18 1.091
C6: C5 1.535, O7 1.410, C8 1.527, H19 1.087
O7: C6 1.410, H20 0.970
C8: C6 1.527, N9 1.493, H21 1.088, H22 1.086
N9: C8 1.493, O10 1.223, O11 1.219
O10: N9 1.223
O11: N9 1.219
O12: P3 1.571, C13 1.438
C13: O12 1.438, H23 1.088, H24 1.083, H25 1.087

Double bonds: P3=O4, N9=O10

Angles: C1–O2–P3 119°, O2–P3–O4 114°, O2–P3–C5 109°, O2–P3–O12 103°, O4–P3–C5 113°, O4–P3–O12 116°, C5–P3–O12 102°, P3–C5–C6 112°, C5–C6–O7 111°, C5–C6–C8 114°, O7–C6–C8 107°, C6–C8–N9 114°, C8–N9–O10 118°, C8–N9–O11 117°, O10–N9–O11 125°, P3–O12–C13 120°